## Enthalpies of isomers of C11H13FO (computed, gas phase, 298.15 K, ±0.01 eV)

isomer,ΔH relative to the lowest isomer listed (eV)
F[C@@H]1CCC[C@@H](c2ccccc2)O1,0.000
F[C@@H]1CCC[C@H](c2ccccc2)O1,0.098